One bond to hydrogen stretched or pressed, computed positions (Å) and forces (eV/Å, ±0.009). Atoms in the order of the SMILES, hydrogens last

| molecule | bond | relaxed length (Å) | length (Å) | force on H, away from its neighbour (eV/Å) | energy above the relaxed shape (eV) |
| --- | --- | --- | --- | --- | --- |
| O=C(/C=C/c1ccncc1)OCC1CC1 | C12–H22 | 1.088 | 1.305 | -3.977 | 0.529 |
| CC(C)(C)[C@H]1CCC=C1Br | C1–H11 | 1.091 | 1.308 | -3.905 | 0.521 |

O=C(/C=C/c1ccncc1)OCC1CC1

28
positions, forces
O -1.196 0.545 -1.341 0.056 0.032 0.053
C -0.487 -0.318 -0.882 0.020 0.144 0.012
C 0.771 -0.081 -0.142 -0.004 0.033 -0.003
C 1.206 1.169 0.054 -0.037 -0.005 -0.019
C 2.428 1.551 0.762 0.021 -0.044 0.018
C 2.849 2.879 0.735 0.010 0.011 0.010
C 4.017 3.239 1.397 0.016 0.001 0.007
N 4.779 2.380 2.076 -0.009 0.015 -0.001
C 4.367 1.108 2.106 -0.021 -0.012 -0.017
C 3.219 0.649 1.478 0.000 0.021 -0.007
O -0.724 -1.635 -0.983 -0.250 -0.026 -0.218
C -1.942 -2.021 -1.652 -0.755 2.393 -2.209
C -3.044 -2.246 -0.669 -0.068 0.202 -0.138
C -3.871 -1.079 -0.210 0.002 -0.012 -0.015
C -4.460 -2.092 -1.150 -0.002 0.015 0.015
H 1.301 -0.953 0.211 0.009 -0.015 0.006
H 0.607 1.975 -0.357 0.012 -0.020 0.007
H 2.275 3.624 0.202 -0.007 0.014 -0.008
H 4.357 4.267 1.382 -0.005 -0.005 -0.003
H 4.989 0.422 2.665 0.001 -0.001 0.001
H 2.949 -0.394 1.557 0.004 0.001 0.000
H -2.268 -1.095 -2.512 0.983 -2.834 2.612
H -1.686 -2.938 -2.179 -0.019 0.126 -0.109
H -2.860 -3.030 0.053 0.035 0.002 -0.023
H -3.613 -0.111 -0.610 0.008 -0.017 0.002
H -4.214 -1.082 0.813 -0.009 -0.003 0.011
H -4.607 -1.793 -2.178 0.014 -0.008 0.003
H -5.198 -2.779 -0.767 -0.007 -0.008 0.009

CC(C)(C)[C@H]1CCC=C1Br

25
positions, forces
C -1.994 -0.850 -0.458 -1.140 -2.945 0.845
C -0.478 -0.839 -0.246 -0.107 -0.253 0.097
C 0.115 -1.963 -1.095 0.036 -0.031 -0.020
C -0.168 -1.116 1.224 0.008 -0.027 0.005
C 0.063 0.547 -0.691 -0.066 0.030 0.012
C -0.392 1.717 0.219 0.022 0.005 -0.025
C 0.795 2.044 1.147 0.013 0.007 0.011
C 1.972 1.511 0.380 -0.046 0.012 0.018
C 1.564 0.726 -0.616 0.011 -0.040 -0.036
Br 2.752 -0.015 -1.879 -0.007 0.008 0.002
H -2.483 -2.012 -0.110 1.423 3.490 -1.024
H -2.236 -0.693 -1.511 -0.071 -0.165 0.042
H -2.500 -0.082 0.125 -0.092 -0.179 0.079
H -0.403 -2.898 -0.873 -0.003 0.027 0.007
H 0.000 -1.758 -2.161 0.003 0.002 0.005
H 1.173 -2.110 -0.893 0.002 0.013 0.002
H 0.904 -1.063 1.418 0.010 0.011 -0.008
H -0.674 -0.411 1.884 -0.004 0.004 0.006
H -0.509 -2.118 1.489 0.000 0.024 -0.015
H -0.276 0.703 -1.718 0.005 0.005 -0.014
H -1.300 1.492 0.772 -0.020 -0.005 0.013
H -0.596 2.584 -0.408 -0.002 0.006 0.001
H 0.708 1.556 2.120 0.000 -0.002 -0.006
H 0.882 3.115 1.333 0.001 -0.005 0.000
H 3.002 1.740 0.602 0.022 0.006 0.001